# Electron affinities of radicals, calculated (gas phase, 298.15 K, ±1.8 kJ/mol)

radical,anion,electron affinity (kJ/mol)
O=C1[CH]CCCC1,O=C1[CH-]CCCC1,150